## Bond dissociation enthalpies (calculated, gas phase, 298.15 K, ±3 kJ/mol)

### ONC1(C(F)F)CC(Oc2ccccc2)CN1

| bond | radicals formed | bond dissociation enthalpy (kJ/mol) |
| --- | --- | --- |
| N-O | hydroxyl radical, [OH] + [NH]C1(C(F)F)CC(Oc2ccccc2)CN1 | 276 |
| C-N | [NH]O + FC(F)[C]1CC(Oc2ccccc2)CN1 | 279 |
| C-C | ON[C]1CC(Oc2ccccc2)CN1 + F[CH]F | 378 |
| C-F | ONC1([CH]F)CC(Oc2ccccc2)CN1 + fluorine atom, [F] | 510 |
| C-O | ONC1(C(F)F)C[CH]CN1 + phenoxy radical, [O]c1ccccc1 | 283 |
| C-O | [O]C1CNC(NO)(C(F)F)C1 + phenyl radical, [c]1ccccc1 | 423 |
| O-H | [O]NC1(C(F)F)CC(Oc2ccccc2)CN1 + hydrogen atom, [H] | 324 |
| N-H | O[N]C1(C(F)F)CC(Oc2ccccc2)CN1 + hydrogen atom, [H] | 347 |
| C-H | ONC1([C](F)F)CC(Oc2ccccc2)CN1 + hydrogen atom, [H] | 432 |
| C-H | ONC1(C(F)F)[CH]C(Oc2ccccc2)CN1 + hydrogen atom, [H] | 424 |
| C-H | ONC1(C(F)F)C[C](Oc2ccccc2)CN1 + hydrogen atom, [H] | 406 |
| C-H | ONC1(C(F)F)CC(Oc2[c]cccc2)CN1 + hydrogen atom, [H] | 470 |
| C-H | ONC1(C(F)F)CC(Oc2c[c]ccc2)CN1 + hydrogen atom, [H] | 471 |
| C-H | ONC1(C(F)F)CC(Oc2cc[c]cc2)CN1 + hydrogen atom, [H] | 476 |
| C-H | ONC1(C(F)F)CC(Oc2ccccc2)[CH]N1 + hydrogen atom, [H] | 387 |
| N-H | ONC1(C(F)F)CC(Oc2ccccc2)C[N]1 + hydrogen atom, [H] | 407 |

### CN(C)c1cc(CO)on1

| bond | radicals formed | bond dissociation enthalpy (kJ/mol) |
| --- | --- | --- |
| C-N | methyl radical, [CH3] + C[N]c1cc(CO)on1 | 315 |
| C-N | C[N]C + OCc1c[c]no1 | 430 |
| C-C | CN(C)c1c[c]on1 + [CH2]O | 443 |
| C-O | [CH2]c1cc(N(C)C)no1 + hydroxyl radical, [OH] | 335 |
| C-H | [CH2]N(C)c1cc(CO)on1 + hydrogen atom, [H] | 385 |
| C-H | CN(C)c1[c]c(CO)on1 + hydrogen atom, [H] | 504 |
| C-H | CN(C)c1cc([CH]O)on1 + hydrogen atom, [H] | 342 |
| O-H | CN(C)c1cc(C[O])on1 + hydrogen atom, [H] | 443 |

### Cc1ccc(C(=S)Cc2ccco2)cc1

| bond | radicals formed | bond dissociation enthalpy (kJ/mol) |
| --- | --- | --- |
| C-C | methyl radical, [CH3] + S=C(Cc1ccco1)c1cc[c]cc1 | 435 |
| C-C | Cc1cc[c]cc1 + S=[C]Cc1ccco1 | 424 |
| C-C | Cc1ccc([C]=S)cc1 + [CH2]c1ccco1 | 279 |
| C-C | [CH2]C(=S)c1ccc(C)cc1 + [c]1ccco1 | 395 |
| C-H | [CH2]c1ccc(C(=S)Cc2ccco2)cc1 + hydrogen atom, [H] | 365 |
| C-H | Cc1[c]cc(C(=S)Cc2ccco2)cc1 + hydrogen atom, [H] | 472 |
| C-H | Cc1c[c]c(C(=S)Cc2ccco2)cc1 + hydrogen atom, [H] | 466 |
| C-H | Cc1ccc(C(=S)[CH]c2ccco2)cc1 + hydrogen atom, [H] | 310 |
| C-H | Cc1ccc(C(=S)Cc2[c]cco2)cc1 + hydrogen atom, [H] | 504 |
| C-H | Cc1ccc(C(=S)Cc2c[c]co2)cc1 + hydrogen atom, [H] | 501 |
| C-H | Cc1ccc(C(=S)Cc2cc[c]o2)cc1 + hydrogen atom, [H] | 502 |